**Conformers, calculated (isolated molecules, atoms numbered as in the SMILES, hydrogens last, ±0.4 kJ/mol)**

Nc1ccc(CC(=O)/C=C/CC(=O)O)cc1

conformer: shape | energy above the lowest (kJ/mol)
1: H17-N1-C2-C3 27°; C4-C5-C6-C7 53°; C5-C6-C7-O8 -102°; C6-C7-C9-C10 -2°; C9-C10-C11-C12 -135° | 0.00
2: H17-N1-C2-C3 -157°; C4-C5-C6-C7 -127°; C5-C6-C7-O8 -103°; C6-C7-C9-C10 0°; C9-C10-C11-C12 120° | 3.15
3: H17-N1-C2-C3 157°; C4-C5-C6-C7 66°; C5-C6-C7-O8 -113°; C6-C7-C9-C10 178°; C9-C10-C11-C12 118° | 3.77
4: H17-N1-C2-C3 -157°; C4-C5-C6-C7 -120°; C5-C6-C7-O8 -125°; C6-C7-C9-C10 179°; C9-C10-C11-C12 -134° | 4.11

CS(=O)(=O)c1ccc([C@H]2CO2)cc1

1: C1-S2-C5-C6 -88°; C7-C8-C9-C10 -52° | 0.00
2: C1-S2-C5-C6 -91°; C7-C8-C9-C10 127° | 0.78

NC(=O)COC(=O)[C@H](N)Br

1: H11-N1-C2-O3 4°; N1-C2-C4-O5 3°; C2-C4-O5-C6 90°; C4-O5-C6-O7 3°; O5-C6-C8-N9 -156° | 0.00
2: H11-N1-C2-O3 -178°; N1-C2-C4-O5 -1°; C2-C4-O5-C6 -90°; C4-O5-C6-O7 -2°; O5-C6-C8-N9 44° | 5.28
3: H11-N1-C2-O3 179°; N1-C2-C4-O5 -11°; C2-C4-O5-C6 -87°; C4-O5-C6-O7 6°; O5-C6-C8-N9 -151° | 10.34
4: H11-N1-C2-O3 1°; N1-C2-C4-O5 1°; C2-C4-O5-C6 92°; C4-O5-C6-O7 5°; O5-C6-C8-N9 39° | 10.94
5: H11-N1-C2-O3 1°; N1-C2-C4-O5 62°; C2-C4-O5-C6 -88°; C4-O5-C6-O7 1°; O5-C6-C8-N9 37°; hydrogen bond N1-H···O7 2.11 Å | 12.22

C#C/C=C/N(C)CCc1ccccc1

1: C3-C4-N5-C6 3°; C4-N5-C7-C8 -69°; N5-C7-C8-C9 -57°; C7-C8-C9-C10 -77° | 0.00
2: C3-C4-N5-C6 6°; C4-N5-C7-C8 -87°; N5-C7-C8-C9 63°; C7-C8-C9-C10 -98° | 0.82
3: C3-C4-N5-C6 7°; C4-N5-C7-C8 -79°; N5-C7-C8-C9 -180°; C7-C8-C9-C10 -87° | 1.87
4: C3-C4-N5-C6 -161°; C4-N5-C7-C8 -76°; N5-C7-C8-C9 179°; C7-C8-C9-C10 -89° | 4.61

CC[C@](O)(C/C=C/[C@@]12N[C@@H]1O[C@@H](NO)O2)[C@H]1C[C@@H](CO)[C@@H]1O

1: C1-C2-C3-O4 -54°; C2-C3-O4-H28 117°; C2-C3-C5-C6 -175°; C3-C5-C6-C7 -93°; C6-C7-C8-N9 135°; hydrogen bond O20-H···O14 1.97 Å | 0.00
2: C1-C2-C3-O4 -63°; C2-C3-O4-H28 172°; C2-C3-C5-C6 -69°; C3-C5-C6-C7 -128°; C6-C7-C8-N9 145°; hydrogen bond O14-H···O20 2.04 Å | 1.34
3: C1-C2-C3-O4 157°; C2-C3-O4-H28 60°; C2-C3-C5-C6 -86°; C3-C5-C6-C7 -122°; C6-C7-C8-N9 116°; hydrogen bond O14-H···O22 1.87 Å; hydrogen bond O22-H···O15 2.13 Å | 10.83
4: C1-C2-C3-O4 61°; C2-C3-O4-H28 60°; C2-C3-C5-C6 -60°; C3-C5-C6-C7 -128°; C6-C7-C8-N9 -106°; hydrogen bond N9-H···O20 2.13 Å | 14.32
5: C1-C2-C3-O4 -57°; C2-C3-O4-H28 -55°; C2-C3-C5-C6 70°; C3-C5-C6-C7 -113°; C6-C7-C8-N9 136° | 19.89

CS(=O)(=O)[C@H](N)Cc1ccc(Cl)cc1

1: C1-S2-C5-N6 -59°; S2-C5-N6-H19 176°; S2-C5-C7-C8 -175°; C5-C7-C8-C9 -100° | 0.00
2: C1-S2-C5-N6 48°; S2-C5-N6-H19 53°; S2-C5-C7-C8 68°; C5-C7-C8-C9 -102° | 2.16
3: C1-S2-C5-N6 -63°; S2-C5-N6-H19 73°; S2-C5-C7-C8 -162°; C5-C7-C8-C9 -87° | 4.85
4: C1-S2-C5-N6 -77°; S2-C5-N6-H19 65°; S2-C5-C7-C8 71°; C5-C7-C8-C9 -92° | 5.26
5: C1-S2-C5-N6 -167°; S2-C5-N6-H19 52°; S2-C5-C7-C8 81°; C5-C7-C8-C9 -98° | 7.97